Relaxed molecules: calculated positions (pm); atoms in the order of the SMILES, hydrogens last

**C=CCC=C=CCOC(C)=O**

atom x y z
C1 294.3 -165.3 71.4
C2 209.7 -76.5 19.6
C3 160.7 -79.4 -122.3
C4 14.7 -117.6 -128.7
C5 -80.6 -34.1 -161.1
C6 -173.4 53.9 -187.8
C7 -239.9 138.4 -82.7
O8 -215.9 88.9 49.0
C9 -98.5 124.7 104.7
C10 -79.9 56.9 237.0
O11 -20.0 199.7 53.0
H12 334.7 -245.8 11.4
H13 325.9 -159.5 174.6
H14 170.9 3.9 81.0
H15 219.5 -151.4 -179.5
H16 173.4 18.8 -167.8
H17 -10.9 -219.8 -102.7
H18 -205.8 70.0 -290.1
H19 -347.9 135.6 -94.8
H20 -205.4 241.6 -89.5
H21 -171.7 60.5 295.1
H22 1.6 104.2 290.7
H23 -55.5 -47.8 218.9

**Nc1ccc(CC(=O)OCB(O)O)cc1**

atom x y z
N1 35.8 -30.4 403.5
C2 70.4 -14.8 269.3
C3 116.6 -123.4 194.7
C4 155.7 -106.7 62.7
C5 150.8 18.4 1.4
C6 184.0 33.2 -145.2
C7 61.4 -7.6 -223.2
O8 42.0 -116.8 -269.9
O9 -28.8 92.0 -224.4
C10 -160.9 54.4 -270.1
B11 -243.2 -16.6 -154.8
O12 -364.9 -67.5 -187.6
O13 -199.6 -24.9 -26.4
C14 105.0 126.7 76.3
C15 65.4 110.7 208.5
H16 6.2 -123.3 428.2
H17 -28.4 39.0 438.1
H18 121.4 -221.4 240.3
H19 188.8 -192.5 5.7
H20 265.7 -32.5 -173.8
H21 209.9 136.3 -168.3
H22 -208.1 148.0 -299.5
H23 -153.0 -9.0 -358.2
H24 -408.6 -106.5 -111.7
H25 -113.2 14.2 -11.0
H26 99.3 224.7 30.6
H27 30.7 196.2 265.1